**Computed enthalpies of homolysis (isolated molecules, 298.15 K, from a machine-learned potential, ±0.4 kcal/mol)**

**C=CNC(=O)NCC(=O)O**

{"bond": "C-N", "radicals_formed": "[CH]=C + [NH]C(=O)NCC(=O)O", "enthalpy_of_homolysis_kcal_per_mol": 106.3}
{"bond": "C-N", "radicals_formed": "C=C[NH] + O=[C]NCC(=O)O", "enthalpy_of_homolysis_kcal_per_mol": 82.1}
{"bond": "C-N", "radicals_formed": "C=CN[C]=O + [NH]CC(=O)O", "enthalpy_of_homolysis_kcal_per_mol": 95.6}
{"bond": "C-N", "radicals_formed": "C=CNC([NH])=O + [CH2]C(=O)O", "enthalpy_of_homolysis_kcal_per_mol": 86.8}
{"bond": "C-C", "radicals_formed": "[CH2]NC(=O)NC=C + O=[C]O", "enthalpy_of_homolysis_kcal_per_mol": 86.9}
{"bond": "C-O", "radicals_formed": "C=CNC(=O)NC[C]=O + [OH]", "enthalpy_of_homolysis_kcal_per_mol": 110.3}
{"bond": "C-H", "radicals_formed": "[CH]=CNC(=O)NCC(=O)O + [H]", "enthalpy_of_homolysis_kcal_per_mol": 112.8}
{"bond": "C-H", "radicals_formed": "C=[C]NC(=O)NCC(=O)O + [H]", "enthalpy_of_homolysis_kcal_per_mol": 107.7}
{"bond": "N-H", "radicals_formed": "C=C[N]C(=O)NCC(=O)O + [H]", "enthalpy_of_homolysis_kcal_per_mol": 89.8}
{"bond": "N-H", "radicals_formed": "C=CNC(=O)[N]CC(=O)O + [H]", "enthalpy_of_homolysis_kcal_per_mol": 104.6}
{"bond": "C-H", "radicals_formed": "C=CNC(=O)N[CH]C(=O)O + [H]", "enthalpy_of_homolysis_kcal_per_mol": 83.1}
{"bond": "O-H", "radicals_formed": "C=CNC(=O)NCC([O])=O + [H]", "enthalpy_of_homolysis_kcal_per_mol": 111.4}

**C=CNC(=O)NN**

{"bond": "C-N", "radicals_formed": "[CH]=C + [NH]C(=O)NN", "enthalpy_of_homolysis_kcal_per_mol": 106.8}
{"bond": "C-N", "radicals_formed": "C=C[NH] + NN[C]=O", "enthalpy_of_homolysis_kcal_per_mol": 82.4}
{"bond": "C-N", "radicals_formed": "C=CN[C]=O + [NH]N", "enthalpy_of_homolysis_kcal_per_mol": 79.6}
{"bond": "N-N", "radicals_formed": "C=CNC([NH])=O + [NH2]", "enthalpy_of_homolysis_kcal_per_mol": 72.4}
{"bond": "C-H", "radicals_formed": "[CH]=CNC(=O)NN + [H]", "enthalpy_of_homolysis_kcal_per_mol": 112.9}
{"bond": "C-H", "radicals_formed": "C=[C]NC(=O)NN + [H]", "enthalpy_of_homolysis_kcal_per_mol": 109.3}
{"bond": "N-H", "radicals_formed": "C=C[N]C(=O)NN + [H]", "enthalpy_of_homolysis_kcal_per_mol": 90.6}
{"bond": "N-H", "radicals_formed": "C=CNC(=O)[N]N + [H]", "enthalpy_of_homolysis_kcal_per_mol": 78.2}
{"bond": "N-H", "radicals_formed": "C=CNC(=O)N[NH] + [H]", "enthalpy_of_homolysis_kcal_per_mol": 82.2}

**C=CNC(N)=O**

{"bond": "C-N", "radicals_formed": "[CH]=C + [NH]C(N)=O", "enthalpy_of_homolysis_kcal_per_mol": 106.3}
{"bond": "C-N", "radicals_formed": "C=C[NH] + N[C]=O", "enthalpy_of_homolysis_kcal_per_mol": 81.1}
{"bond": "C-N", "radicals_formed": "C=CN[C]=O + [NH2]", "enthalpy_of_homolysis_kcal_per_mol": 97.6}
{"bond": "C-H", "radicals_formed": "[CH]=CNC(N)=O + [H]", "enthalpy_of_homolysis_kcal_per_mol": 112.7}
{"bond": "C-H", "radicals_formed": "C=[C]NC(N)=O + [H]", "enthalpy_of_homolysis_kcal_per_mol": 107.3}
{"bond": "N-H", "radicals_formed": "C=C[N]C(N)=O + [H]", "enthalpy_of_homolysis_kcal_per_mol": 90.2}
{"bond": "N-H", "radicals_formed": "C=CNC([NH])=O + [H]", "enthalpy_of_homolysis_kcal_per_mol": 107.2}